A distorted molecule: calculated forces (hartree/bohr, ±0.00018) and positions (bohr); atoms in the order of the SMILES, hydrogens last

C=C(CO/C=C\C)Oc1ccccc1

Energy above the relaxed shape: 0.0440 hartree

| atom | Fx (hartree/bohr) | Fy (hartree/bohr) | Fz (hartree/bohr) | x (bohr) | y (bohr) | z (bohr) |
| --- | --- | --- | --- | --- | --- | --- |
| C1 | 0.0001 | -0.0001 | -0.0010 | -0.375 | -0.277 | 1.465 |
| C2 | 0.0029 | -0.0008 | -0.0023 | -0.686 | 0.273 | -0.970 |
| C3 | -0.0005 | -0.0525 | -0.0497 | -2.158 | 2.474 | -1.988 |
| O4 | 0.0478 | 0.1125 | 0.0917 | -3.494 | 3.710 | -0.289 |
| C5 | -0.0476 | -0.0281 | -0.0066 | -1.455 | 5.690 | 0.952 |
| C6 | -0.0100 | -0.0111 | -0.0079 | -1.968 | 7.005 | 3.031 |
| C7 | -0.0012 | 0.0008 | 0.0002 | -4.367 | 6.804 | 4.512 |
| O8 | 0.0019 | -0.0021 | 0.0008 | 0.278 | -1.057 | -2.977 |
| C9 | -0.0004 | 0.0019 | -0.0004 | 1.588 | -3.252 | -2.425 |
| C10 | 0.0003 | -0.0008 | 0.0002 | 4.206 | -3.198 | -2.431 |
| C11 | 0.0002 | 0.0001 | 0.0000 | 5.533 | -5.422 | -1.973 |
| C12 | -0.0007 | 0.0001 | 0.0000 | 4.241 | -7.662 | -1.505 |
| C13 | 0.0005 | 0.0002 | 0.0000 | 1.609 | -7.682 | -1.504 |
| C14 | 0.0001 | -0.0006 | 0.0001 | 0.268 | -5.471 | -1.967 |
| H15 | 0.0002 | -0.0004 | 0.0005 | 0.704 | -1.893 | 2.077 |
| H16 | -0.0005 | -0.0002 | -0.0002 | -1.238 | 0.935 | 2.854 |
| H17 | -0.0007 | 0.0049 | 0.0023 | -0.948 | 3.553 | -3.275 |
| H18 | 0.0098 | -0.0156 | -0.0197 | -3.756 | 1.770 | -3.078 |
| H19 | -0.0063 | -0.0083 | -0.0068 | 0.319 | 5.873 | -0.056 |
| H20 | 0.0015 | 0.0003 | -0.0003 | -0.522 | 8.303 | 3.663 |
| H21 | 0.0009 | 0.0000 | -0.0005 | -5.652 | 5.454 | 3.649 |
| H22 | 0.0010 | -0.0004 | -0.0002 | -5.321 | 8.628 | 4.622 |
| H23 | 0.0008 | 0.0002 | 0.0000 | -3.991 | 6.200 | 6.445 |
| H24 | 0.0000 | 0.0001 | 0.0000 | 5.170 | -1.436 | -2.797 |
| H25 | -0.0001 | 0.0000 | 0.0000 | 7.575 | -5.402 | -1.982 |
| H26 | 0.0000 | -0.0001 | 0.0000 | 5.276 | -9.384 | -1.145 |
| H27 | 0.0000 | 0.0000 | -0.0001 | 0.599 | -9.420 | -1.146 |
| H28 | 0.0002 | 0.0001 | 0.0000 | -1.774 | -5.443 | -1.974 |